Computed conformers (isolated molecules, atoms numbered as in the SMILES, hydrogens last, machine-learned potential, ±0.4 kJ/mol)

**NC(=O)[C@]12CCN[C@@H]1CC[C@H]2CCc1ccccc1C=O**

| conformer | shape | relative energy (kJ/mol) |
| --- | --- | --- |
| 1 | H22-N1-C2-O3 -175°; N1-C2-C4-C5 74°; C10-C11-C12-C13 -165°; C11-C12-C13-C14 166°; C12-C13-C14-C15 -96°; hydrogen bond N1-H···N7 1.95 Å | 0.00 |
| 2 | H22-N1-C2-O3 174°; N1-C2-C4-C5 85°; C10-C11-C12-C13 -164°; C11-C12-C13-C14 73°; C12-C13-C14-C15 -98°; hydrogen bond N1-H···N7 1.97 Å | 3.34 |
| 3 | H22-N1-C2-O3 -174°; N1-C2-C4-C5 73°; C10-C11-C12-C13 -146°; C11-C12-C13-C14 -66°; C12-C13-C14-C15 96°; hydrogen bond N1-H···N7 1.95 Å | 5.29 |
| 4 | H22-N1-C2-O3 179°; N1-C2-C4-C5 80°; C10-C11-C12-C13 -66°; C11-C12-C13-C14 -70°; C12-C13-C14-C15 -10°; hydrogen bond N1-H···N7 1.96 Å | 10.67 |
| 5 | H22-N1-C2-O3 -170°; N1-C2-C4-C5 70°; C10-C11-C12-C13 -164°; C11-C12-C13-C14 -175°; C12-C13-C14-C15 -7°; hydrogen bond N1-H···N7 1.95 Å | 12.98 |

**NC(=O)[C@]12CCN[C@@H]1CC[C@@H]2CCc1ccccc1C=O**

| conformer | shape | relative energy (kJ/mol) |
| --- | --- | --- |
| 1 | H22-N1-C2-O3 7°; N1-C2-C4-C5 95°; C10-C11-C12-C13 -180°; C11-C12-C13-C14 -169°; C12-C13-C14-C15 96°; hydrogen bond N1-H···N7 2.00 Å | 0.00 |
| 2 | H22-N1-C2-O3 165°; N1-C2-C4-C5 93°; C10-C11-C12-C13 -179°; C11-C12-C13-C14 -177°; C12-C13-C14-C15 -2°; hydrogen bond N1-H···N7 1.98 Å | 6.30 |
| 3 | H22-N1-C2-O3 -9°; N1-C2-C4-C5 57°; C10-C11-C12-C13 68°; C11-C12-C13-C14 171°; C12-C13-C14-C15 98°; hydrogen bond N1-H···N7 1.94 Å | 8.20 |
| 4 | H22-N1-C2-O3 8°; N1-C2-C4-C5 91°; C10-C11-C12-C13 -177°; C11-C12-C13-C14 -60°; C12-C13-C14-C15 -31°; hydrogen bond N1-H···N7 1.97 Å | 11.34 |
| 5 | H22-N1-C2-O3 167°; N1-C2-C4-C5 -57°; C10-C11-C12-C13 66°; C11-C12-C13-C14 62°; C12-C13-C14-C15 -102° | 12.41 |